# Conformers, calculated (gas phase, atoms numbered as in the SMILES, hydrogens last, ±0.1 kcal/mol)

## Nc1ccc([C@H]2CC[C@@H](C(F)(F)F)C2)cc1

| conformer | shape | relative energy (kcal/mol) |
| --- | --- | --- |
| 1 | H17-N1-C2-C3 -26°; C4-C5-C6-C7 -58°; C8-C9-C10-F11 56° | 0.00 |
| 2 | H17-N1-C2-C3 155°; C4-C5-C6-C7 127°; C8-C9-C10-F11 178° | 1.24 |

## Nc1ccc([C@H]2CC[C@@H](CC(=O)O)C2)cc1

| conformer | shape | relative energy (kcal/mol) |
| --- | --- | --- |
| 1 | H17-N1-C2-C3 -156°; C4-C5-C6-C7 -61°; C8-C9-C10-C11 -175°; C9-C10-C11-O12 14°; C10-C11-O13-H29 -179° | 0.00 |
| 2 | H17-N1-C2-C3 -156°; C4-C5-C6-C7 121°; C8-C9-C10-C11 -175°; C9-C10-C11-O12 15°; C10-C11-O13-H29 -178° | 0.01 |
| 3 | H17-N1-C2-C3 27°; C4-C5-C6-C7 128°; C8-C9-C10-C11 -67°; C9-C10-C11-O12 -15°; C10-C11-O13-H29 178° | 0.06 |
| 4 | H17-N1-C2-C3 156°; C4-C5-C6-C7 125°; C8-C9-C10-C11 -174°; C9-C10-C11-O12 14°; C10-C11-O13-H29 -178° | 0.06 |
| 5 | H17-N1-C2-C3 28°; C4-C5-C6-C7 63°; C8-C9-C10-C11 -67°; C9-C10-C11-O12 -13°; C10-C11-O13-H29 178° | 0.56 |

## Nc1ccc([C@H]2CC[C@@H](CCl)C2)cc1

| conformer | shape | relative energy (kcal/mol) |
| --- | --- | --- |
| 1 | H15-N1-C2-C3 26°; C4-C5-C6-C7 -60°; C8-C9-C10-Cl11 57° | 0.00 |
| 2 | H15-N1-C2-C3 27°; C4-C5-C6-C7 -59°; C8-C9-C10-Cl11 -68° | 0.33 |
| 3 | H15-N1-C2-C3 155°; C4-C5-C6-C7 -57°; C8-C9-C10-Cl11 -64° | 0.62 |

## Nc1ccc([C@H]2CC[C@H](CO)C2)cc1

| conformer | shape | relative energy (kcal/mol) |
| --- | --- | --- |
| 1 | H15-N1-C2-C3 27°; C4-C5-C6-C7 -61°; C8-C9-C10-O11 -63°; C9-C10-O11-H27 -177° | 0.00 |
| 2 | H15-N1-C2-C3 28°; C4-C5-C6-C7 -58°; C8-C9-C10-O11 -61°; C9-C10-O11-H27 -66° | 0.09 |
| 3 | H15-N1-C2-C3 -156°; C4-C5-C6-C7 -62°; C8-C9-C10-O11 61°; C9-C10-O11-H27 179° | 0.24 |
| 4 | H15-N1-C2-C3 155°; C4-C5-C6-C7 -66°; C8-C9-C10-O11 61°; C9-C10-O11-H27 179° | 0.28 |
| 5 | H15-N1-C2-C3 27°; C4-C5-C6-C7 -68°; C8-C9-C10-O11 178°; C9-C10-O11-H27 61° | 0.30 |

## Nc1ccc([C@H]2CC[C@H](S)C2)cc1

| conformer | shape | relative energy (kcal/mol) |
| --- | --- | --- |
| 1 | H14-N1-C2-C3 -26°; C4-C5-C6-C7 127°; C8-C9-S10-H24 -170° | 0.00 |
| 2 | H14-N1-C2-C3 29°; C4-C5-C6-C7 -53°; C8-C9-S10-H24 59° | 0.04 |
| 3 | H14-N1-C2-C3 156°; C4-C5-C6-C7 -67°; C8-C9-S10-H24 64° | 0.10 |
| 4 | H14-N1-C2-C3 157°; C4-C5-C6-C7 -62°; C8-C9-S10-H24 -62° | 0.28 |
| 5 | H14-N1-C2-C3 -28°; C4-C5-C6-C7 -68°; C8-C9-S10-H24 -179° | 0.28 |

## (4-aminophenyl)cyclopentane, Nc1ccc(C2CCCC2)cc1

| conformer | shape | relative energy (kcal/mol) |
| --- | --- | --- |
| 1 | H13-N1-C2-C3 -156°; C4-C5-C6-C7 -125° | 0.00 |
| 2 | H13-N1-C2-C3 -27°; C4-C5-C6-C7 -84° | 0.39 |
| 3 | H13-N1-C2-C3 -28°; C4-C5-C6-C7 168° | 0.56 |